Calculated torsional profiles (gas phase, the rest relaxed at each angle, atoms numbered as in the SMILES, hydrogens last, ±0.4 kJ/mol)

**O=[N+]([O-])c1ccc(-c2ccc[nH]2)cc1**

C6-C7-C8-C9 angle (degrees): torsional energy (kJ/mol)
-150: 0.2
-120: 7.6
-90: 15.7
-60: 7.8
-30: 0.3
0: 0.6
30: 0.3
60: 7.8
90: 15.7
120: 7.6
150: 0.2
180: 0.6

**O=C(O)[C@@H](F)Cl**

O1-C2-C4-F5 angle (degrees): torsional energy (kJ/mol)
-150: 6.6
-120: 7.0
-90: 7.2
-60: 5.3
-30: 0.6
0: 1.2
30: 7.0
60: 10.3
90: 6.5
120: 1.6
150: 0.1
180: 4.0